Conformers (computed, isolated molecules, atoms numbered as in the SMILES, hydrogens last, from a machine-learned potential, ±0.1 kcal/mol):

**C[Si](C)(C)[C@H]1C[C@@H](F)[C@@H](SCF)CS1**

conformer,shape,ΔE (kcal/mol)
1,C1-Si2-C5-C6 -179°; C7-C9-S10-C11 -91°; C9-S10-C11-F12 -72°; Si2 on C5 equatorial; F8 on C7 equatorial; S10 on C9 axial,0.00
2,C1-Si2-C5-C6 179°; C7-C9-S10-C11 153°; C9-S10-C11-F12 65°; Si2 on C5 equatorial; F8 on C7 equatorial; S10 on C9 axial,2.56
3,C1-Si2-C5-C6 -50°; C7-C9-S10-C11 80°; C9-S10-C11-F12 78°,5.01
4,C1-Si2-C5-C6 53°; C7-C9-S10-C11 -84°; C9-S10-C11-F12 -71°,5.56
5,C1-Si2-C5-C6 -171°; C7-C9-S10-C11 -47°; C9-S10-C11-F12 -63°,5.91

**CC(C)(CB(O)O)[C@]1(C)CO[C@H]2SCC[C@]2([N+](=O)[O-])[C@H]1O**

conformer,shape,ΔE (kcal/mol)
1,C1-C2-C4-B5 -68°; C2-C4-B5-O6 66°; C4-B5-O6-H30 178°; C4-B5-O7-H31 8°; C1-C2-C8-C9 66°; C2 on C8 equatorial; C9 on C8 axial; S13 on C12 equatorial; C15 on C16 equatorial; N17 on C16 axial; O21 on C20 equatorial; hydrogen bond O21-H···O18 1.83 Å,0.00
2,C1-C2-C4-B5 -50°; C2-C4-B5-O6 -147°; C4-B5-O6-H30 3°; C4-B5-O7-H31 176°; C1-C2-C8-C9 -163°; C2 on C8 equatorial; C9 on C8 axial; S13 on C12 equatorial; C15 on C16 equatorial; N17 on C16 axial; O21 on C20 equatorial; hydrogen bond O21-H···O18 1.90 Å,1.04
3,C1-C2-C4-B5 178°; C2-C4-B5-O6 -75°; C4-B5-O6-H30 -178°; C4-B5-O7-H31 176°; C1-C2-C8-C9 -43°; C2 on C8 equatorial; C9 on C8 axial; S13 on C12 equatorial; C15 on C16 equatorial; N17 on C16 axial; O21 on C20 equatorial; hydrogen bond O21-H···O18 1.91 Å,1.85
4,C1-C2-C4-B5 -50°; C2-C4-B5-O6 -137°; C4-B5-O6-H30 -176°; C4-B5-O7-H31 176°; C1-C2-C8-C9 -162°; C2 on C8 equatorial; C9 on C8 axial; S13 on C12 equatorial; C15 on C16 equatorial; N17 on C16 axial; O21 on C20 equatorial; hydrogen bond O21-H···O18 1.91 Å,3.43

**CC(C)(CB(O)O)[C@]1(C)CO[C@H]2SCC[C@]2([N+](=O)[O-])[C@@H]1O**

conformer,shape,ΔE (kcal/mol)
1,C1-C2-C4-B5 45°; C2-C4-B5-O6 -68°; C4-B5-O6-H30 8°; C4-B5-O7-H31 169°; C1-C2-C8-C9 158°; C2 on C8 equatorial; C9 on C8 axial; S13 on C12 equatorial; C15 on C16 equatorial; N17 on C16 axial; O21 on C20 axial,0.00
2,C1-C2-C4-B5 42°; C2-C4-B5-O6 38°; C4-B5-O6-H30 177°; C4-B5-O7-H31 3°; C1-C2-C8-C9 -76°; C2 on C8 equatorial; C9 on C8 axial; S13 on C12 equatorial; C15 on C16 equatorial; N17 on C16 axial; O21 on C20 axial,2.03
3,C1-C2-C4-B5 43°; C2-C4-B5-O6 -88°; C4-B5-O6-H30 -179°; C4-B5-O7-H31 1°; C1-C2-C8-C9 -77°; C2 on C8 equatorial; C9 on C8 axial; S13 on C12 equatorial; C15 on C16 equatorial; N17 on C16 axial; O21 on C20 axial,2.39
4,C1-C2-C4-B5 -67°; C2-C4-B5-O6 52°; C4-B5-O6-H30 177°; C4-B5-O7-H31 2°; C1-C2-C8-C9 161°; C2 on C8 equatorial; C9 on C8 axial; S13 on C12 equatorial; C15 on C16 equatorial; N17 on C16 axial; O21 on C20 axial,2.74
5,C1-C2-C4-B5 46°; C2-C4-B5-O6 85°; C4-B5-O6-H30 1°; C4-B5-O7-H31 2°; C1-C2-C8-C9 162°; C2 on C8 equatorial; C9 on C8 axial; S13 on C12 equatorial; C15 on C16 equatorial; N17 on C16 axial; O21 on C20 axial,4.88